# Calculated bond dissociation enthalpy by substituent (gas phase, 298.15 K, ±3 kJ/mol)

| substituent | molecule | product | bond dissociation enthalpy (kJ/mol) |
| --- | --- | --- | --- |
| mercapto | CN(CO)C(=O)CS | CN(CO)C(=O)[CH]S + [H] | 355 |
| 4-(trifluoromethyl)phenyl | CN(CO)C(=O)Cc1ccc(C(F)(F)F)cc1 | CN(CO)C(=O)[CH]c1ccc(C(F)(F)F)cc1 + [H] | 361 |
| ethynyl | C#CCC(=O)N(C)CO | C#C[CH]C(=O)N(C)CO + [H] | 366 |
| tert-butyl | CN(CO)C(=O)CC(C)(C)C | CN(CO)C(=O)[CH]C(C)(C)C + [H] | 396 |
| bromo | CN(CO)C(=O)CBr | CN(CO)C(=O)[CH]Br + [H] | 397 |